Computed bond dissociation enthalpy by substituent (gas phase, 298.15 K, machine-learned potential, ±2 kJ/mol):

substituent: molecule | product | bond dissociation enthalpy (kJ/mol)
methyl: Cc1cc(C(=O)O)n[nH]1 | Cc1[c]c(C(=O)O)n[nH]1 + [H] | 512
hydroxy: O=C(O)c1cc(O)[nH]n1 | O=C(O)c1[c]c(O)[nH]n1 + [H] | 515
methylsulfonyl: CS(=O)(=O)c1cc(C(=O)O)n[nH]1 | CS(=O)(=O)c1[c]c(C(=O)O)n[nH]1 + [H] | 516
methoxycarbonyl: COC(=O)c1cc(C(=O)O)n[nH]1 | COC(=O)c1[c]c(C(=O)O)n[nH]1 + [H] | 516
chloro: O=C(O)c1cc(Cl)[nH]n1 | O=C(O)c1[c]c(Cl)[nH]n1 + [H] | 518

mercapto: O=[N+]([O-])N1CCC(S)C1 | O=[N+]([O-])N1[CH]C(S)CC1 + [H] | 381
carbamoyl: NC(=O)C1CCN([N+](=O)[O-])C1 | NC(=O)C1[CH]N([N+](=O)[O-])CC1 + [H] | 383
benzyl: O=[N+]([O-])N1CCC(Cc2ccccc2)C1 | O=[N+]([O-])N1[CH]C(Cc2ccccc2)CC1 + [H] | 386
acetamido: CC(=O)NC1CCN([N+](=O)[O-])C1 | CC(=O)NC1[CH]N([N+](=O)[O-])CC1 + [H] | 386
vinyl: C=CC1CCN([N+](=O)[O-])C1 | C=CC1[CH]N([N+](=O)[O-])CC1 + [H] | 386

ethyl: CCCC(=N)OCCCl | CCC[C]=N + [O]CCCl | 410
cyclobutyl: N=C(CC1CCC1)OCCCl | N=[C]CC1CCC1 + [O]CCCl | 410
carbamoyl: N=C(CC(N)=O)OCCCl | N=[C]CC(N)=O + [O]CCCl | 412
trimethylsilyl: C[Si](C)(C)CC(=N)OCCCl | C[Si](C)(C)C[C]=N + [O]CCCl | 414
methoxycarbonyl: COC(=O)CC(=N)OCCCl | COC(=O)C[C]=N + [O]CCCl | 417